One bond to hydrogen stretched or pressed: calculated positions (Å) and forces (eV/Å, ±0.009); atoms in the order of the SMILES, hydrogens last

molecule	bond	relaxed length (Å)	length (Å)	force on H, away from its neighbour (eV/Å)	energy above the relaxed shape (eV)
C=C[C@H](CC(=O)O)S/C=C\P(C)C	C13–H26	1.09	1.42	-4.52	1.00

C=C[C@H](CC(=O)O)S/C=C\P(C)C

atom x y z Fx Fy Fz
C1 -3.20 2.02 1.29 -0.01 0.00 -0.01
C2 -2.85 0.76 1.04 0.00 -0.03 0.00
C3 -1.47 0.20 1.18 0.00 0.03 -0.01
C4 -0.46 1.14 1.81 0.02 -0.02 0.01
C5 -0.74 1.36 3.27 -0.02 -0.02 0.00
O6 -1.18 0.52 4.02 0.01 -0.01 -0.01
O7 -0.42 2.60 3.68 0.01 0.04 0.01
S8 -0.92 -0.29 -0.49 0.00 0.00 0.00
C9 0.41 -1.35 -0.05 -0.02 0.01 0.01
C10 1.52 -1.47 -0.78 0.10 -0.07 -0.04
P11 1.91 -0.45 -2.24 0.01 0.13 -0.21
C12 0.77 -1.18 -3.48 0.00 0.03 -0.02
C13 3.46 -1.30 -2.74 1.03 1.41 -3.25
H14 -4.22 2.34 1.16 0.00 0.00 0.00
H15 -2.50 2.77 1.63 0.01 0.01 0.01
H16 -3.60 0.06 0.69 0.01 0.01 0.00
H17 -1.52 -0.71 1.77 0.00 0.00 0.01
H18 -0.41 2.10 1.29 0.00 0.00 0.00
H19 0.54 0.70 1.75 -0.02 0.01 0.00
H20 -0.60 2.63 4.63 0.00 -0.01 0.00
H21 0.25 -1.95 0.84 0.01 0.00 -0.01
H22 2.26 -2.20 -0.46 -0.01 0.00 0.01
H23 1.02 -0.78 -4.47 0.01 -0.01 0.03
H24 -0.26 -0.89 -3.26 -0.01 0.00 0.01
H25 0.83 -2.27 -3.51 0.01 -0.01 -0.01
H26 3.89 -0.78 -3.99 -1.33 -1.67 3.98
H27 4.24 -1.09 -2.01 0.13 0.11 -0.23
H28 3.34 -2.38 -2.83 0.09 0.06 -0.28